Geometry and vibrations, computed (isolated molecules, Å, at the energy minimum):

O=[N+]([O-])c1cccnc1B(O)O, C5H5BN2O4

17
O=[N+]([O-])c1cccnc1B(O)O
H -0.9397 -2.1447 2.2969
C -0.4339 -1.6061 1.5069
H 1.1495 -3.0444 1.2915
C 0.7385 -2.1062 0.9509
C 0.7860 -0.1639 -0.3987
B -1.2842 1.5263 -0.2831
H 2.2860 -1.6873 -0.5046
C 1.3685 -1.3650 -0.0348
O -2.3030 1.8980 0.5258
H -2.3676 1.2784 1.2620
O 1.7227 1.8264 -1.0391
N -1.0051 -0.4686 1.1144
O 1.9055 0.1246 -2.3820
O -1.0525 2.1403 -1.4645
H -1.6704 2.8544 -1.6340
C -0.4173 0.2694 0.1503
N 1.5169 0.6685 -1.3581

Harmonic vibrations (cm^-1): 31, 68, 109, 161, 166, 223, 307, 346, 387, 411, 474, 546, 553, 598, 654, 661, 684, 740, 770, 785, 837, 872, 971, 1005, 1014, 1057, 1073, 1103, 1154, 1186, 1256, 1259, 1379, 1402, 1464, 1480, 1498, 1594, 1609, 1643, 3186, 3211, 3223, 3776, 3864
Zero-point energy: 72.6 kcal/mol
Entropy at 298.15 K (vibrations below 60 cm^-1 counted as 60): 419.8 J/(mol K)
Rotational constants (GHz): 1.119, 1.072, 0.585

C=C[C@@H]1C(=O)N[C@@H]1CCO, C7H11NO2

21
C=C[C@@H]1C(=O)N[C@@H]1CCO
H 1.3624 0.3158 0.7097
C -1.2639 1.6053 -0.5198
H -1.2794 1.3974 1.6420
O 0.1194 -0.0043 3.0143
C -0.7704 0.3050 -1.2019
H 1.7060 -1.2673 2.5640
H -1.5643 -0.1786 -1.7697
O -1.5545 2.7093 -0.8971
H 0.0930 -1.9518 2.2980
H 1.5079 0.0098 -3.8045
C 0.6941 -1.0405 2.2211
H -1.3268 -1.0961 0.4373
C 0.7265 -0.5676 0.7842
H 1.1730 -1.3527 0.1698
C 0.5966 -0.1065 -3.2364
H 0.1207 -0.2849 3.9302
H 1.2897 0.9809 -1.5930
H -0.2118 -0.6590 -3.6967
C -0.6581 -0.2510 0.2560
N -1.2264 1.0175 0.7115
C 0.4663 0.4194 -2.0191

Harmonic vibrations (cm^-1): 56, 65, 67, 136, 168, 208, 256, 297, 305, 405, 456, 489, 498, 510, 636, 722, 805, 823, 871, 912, 942, 952, 975, 1018, 1042, 1078, 1103, 1133, 1182, 1185, 1202, 1210, 1254, 1284, 1301, 1320, 1335, 1358, 1383, 1429, 1458, 1468, 1471, 1529, 1691, 1848, 3009, 3037, 3042, 3059, 3092, 3098, 3146, 3161, 3240, 3628, 3860
Zero-point energy: 110.4 kcal/mol
Entropy at 298.15 K (vibrations below 60 cm^-1 counted as 60): 425.9 J/(mol K)
Rotational constants (GHz): 1.959, 0.916, 0.673